Computed proton affinities of NC(=O)C1CCN(S)C(=O)C1 (gas phase, 298.15 K, ±0.5 kcal/mol):

| ion formed | atom | proton affinity (kcal/mol) |
| --- | --- | --- |
| NC(=O)C1CCN(S)C(=[OH+])C1 | O | 223.4 |
| NC(=[OH+])C1CCN(S)C(=O)C1 | O | 212.0 |